Relaxed molecules, calculated positions (Å). Atoms in the order of the SMILES, hydrogens last

C=C[C@@H](NC(C)=O)S/C=C/NC(C)=O

atom x y z
C1 -0.37 0.78 4.44
C2 -1.34 0.76 3.53
C3 -1.11 0.70 2.05
N4 0.26 0.51 1.68
C5 0.80 1.14 0.58
C6 2.14 0.60 0.16
O7 0.24 2.05 0.01
S8 -2.18 -0.67 1.41
C9 -1.91 -0.41 -0.30
C10 -0.95 -1.07 -0.95
N11 -0.64 -0.86 -2.29
C12 0.51 -1.36 -2.87
C13 0.70 -0.95 -4.30
O14 1.28 -2.06 -2.25
H15 0.67 0.76 4.17
H16 -0.62 0.83 5.49
H17 -2.38 0.80 3.83
H18 -1.45 1.61 1.56
H19 0.71 -0.33 2.00
H20 1.99 -0.24 -0.53
H21 2.73 0.25 1.00
H22 2.68 1.38 -0.37
H23 -2.50 0.35 -0.80
H24 -0.33 -1.82 -0.47
H25 -1.18 -0.19 -2.81
H26 0.85 0.12 -4.36
H27 -0.17 -1.21 -4.90
H28 1.58 -1.46 -4.69

C=C[C@@H](S/C=C/c1ccncc1)C(=O)O

atom x y z
C1 0.69 -2.76 -3.05
C2 0.82 -2.17 -1.86
C3 2.09 -1.53 -1.41
S4 1.96 0.30 -1.29
C5 0.64 0.46 -0.15
C6 -0.20 1.51 -0.20
C7 -1.24 1.79 0.78
C8 -1.40 1.08 1.97
C9 -2.43 1.42 2.83
N10 -3.32 2.40 2.60
C11 -3.16 3.08 1.46
C12 -2.16 2.81 0.53
C13 2.55 -2.04 -0.07
O14 1.81 -2.29 0.86
O15 3.88 -2.17 0.00
H16 1.52 -2.81 -3.75
H17 -0.24 -3.20 -3.36
H18 -0.01 -2.13 -1.17
H19 2.89 -1.67 -2.14
H20 0.59 -0.29 0.63
H21 -0.12 2.21 -1.03
H22 -0.72 0.29 2.25
H23 -2.56 0.88 3.76
H24 -3.87 3.87 1.28
H25 -2.09 3.40 -0.37
H26 4.09 -2.45 0.90